## Binding of pairs of molecules (calculated, gas phase, best geometry found, against the relaxed molecules far apart, ±0.004 eV)

| pair | interaction energy (eV) | closest contact |
| --- | --- | --- |
| furan (c1ccoc1) with fluoromethane (CF) | -0.106 | C···H 2.82 Å |
| C=CBC with hydrogen chloride (Cl) | -0.134 | C···H 2.45 Å |
| FCC[SiH3] with methylamine (CN) | -0.170 | F···H 2.26 Å |
| CP(C)CN with toluene (Cc1ccccc1) | -0.184 | H···H 2.66 Å |
| OC=O with chlorobenzene (Clc1ccccc1) | -0.190 | H···C 2.49 Å |
| O=[N+]([O-])[C@@H]1CO1 with acetonitrile (CC#N) | -0.247 | O···H 2.76 Å |
| OCCF with pyrrole (c1cc[nH]c1) | -0.263 | O···H 2.00 Å |
| FC(F)CCS with N-methylacetamide (CNC(C)=O) | -0.322 | H···O 2.24 Å |
| C/[N+]([O-])=C/CO with ammonia (N) | -0.346 | H···N 1.87 Å |
| formamide (NC=O) with dimethyl ether (COC) | -0.347 | H···O 1.91 Å |
| N-methylacetamide (CNC(C)=O) with ethylene glycol (OCCO) | -0.456 | O···H 1.92 Å |
| C[SiH2][S@@](C)=O with formamide (NC=O) | -0.512 | O···H 1.84 Å |